Calculated conformers (gas phase, atoms numbered as in the SMILES, hydrogens last, ±0.4 kJ/mol):

CS(=O)(=O)[C@H]1CCN(Cc2ccccc2)C(=O)C1

{"conformer": "1", "shape": "C1-S2-C5-C6 177°; C7-N8-C9-C10 -69°; N8-C9-C10-C11 -70°", "relative_energy_kj_per_mol": 0.0}
{"conformer": "2", "shape": "C1-S2-C5-C6 180°; C7-N8-C9-C10 77°; N8-C9-C10-C11 -112°", "relative_energy_kj_per_mol": 0.5}
{"conformer": "3", "shape": "C1-S2-C5-C6 67°; C7-N8-C9-C10 -69°; N8-C9-C10-C11 -73°", "relative_energy_kj_per_mol": 4.1}
{"conformer": "4", "shape": "C1-S2-C5-C6 -62°; C7-N8-C9-C10 -67°; N8-C9-C10-C11 -67°", "relative_energy_kj_per_mol": 5.1}

CS(=O)(=O)[C@H]1CCN(F)C(=O)C1

{"conformer": "1", "shape": "C1-S2-C5-C6 176°", "relative_energy_kj_per_mol": 0.0}
{"conformer": "2", "shape": "C1-S2-C5-C6 66°", "relative_energy_kj_per_mol": 3.7}
{"conformer": "3", "shape": "C1-S2-C5-C6 -63°", "relative_energy_kj_per_mol": 5.1}
{"conformer": "4", "shape": "C1-S2-C5-C6 178°", "relative_energy_kj_per_mol": 13.3}
{"conformer": "5", "shape": "C1-S2-C5-C6 -69°", "relative_energy_kj_per_mol": 16.2}

CS(=O)(=O)[C@H]1CCN(N)C(=O)C1

{"conformer": "1", "shape": "C1-S2-C5-C6 178°; C7-N8-N9-H21 -141°", "relative_energy_kj_per_mol": 0.0}
{"conformer": "2", "shape": "C1-S2-C5-C6 66°; C7-N8-N9-H21 -136°", "relative_energy_kj_per_mol": 3.8}
{"conformer": "3", "shape": "C1-S2-C5-C6 -61°; C7-N8-N9-H21 -132°", "relative_energy_kj_per_mol": 5.2}
{"conformer": "4", "shape": "C1-S2-C5-C6 179°; C7-N8-N9-H21 113°", "relative_energy_kj_per_mol": 10.8}
{"conformer": "5", "shape": "C1-S2-C5-C6 174°; C7-N8-N9-H21 -119°", "relative_energy_kj_per_mol": 12.2}